## Bond dissociation enthalpies of C=CC(O)OC#N (computed, isolated molecules, 298.15 K, ±0.4 kcal/mol)

bond	radicals formed	bond dissociation enthalpy (kcal/mol)
C-H	[CH]=CC(O)OC#N + hydrogen atom, [H]	111.7
C-H	C=[C]C(O)OC#N + hydrogen atom, [H]	111.6
C-O	C=CC([O])O + [C]#N	108.5
O-H	C=CC([O])OC#N + hydrogen atom, [H]	108.1
C-C	vinyl radical, [CH]=C + N#CO[CH]O	102.0
C-H	C=C[C](O)OC#N + hydrogen atom, [H]	88.4
C-O	C=C[CH]OC#N + hydroxyl radical, [OH]	87.7
C-O	C=C[CH]O + N#C[O]	53.7